Calculated geometry and vibrations (isolated molecules, Å, at the energy minimum):

**COC/C=N/OC(=O)COC(F)(F)F, C6H8F3NO4**

22
COC/C=N/OC(=O)COC(F)(F)F
C -1.21 -3.20 0.12
O -0.08 -3.58 0.89
C 0.51 -2.48 1.55
C 1.26 -1.62 0.59
N 0.92 -0.40 0.46
O 1.75 0.24 -0.49
C 1.40 1.54 -0.72
O 2.04 2.18 -1.48
C 0.20 2.05 0.06
O -0.05 3.41 -0.28
C -0.99 3.59 -1.21
F -2.21 3.25 -0.77
F -1.02 4.87 -1.53
F -0.78 2.87 -2.31
H -1.60 -4.11 -0.32
H -0.95 -2.49 -0.67
H -1.97 -2.75 0.76
H -0.23 -1.88 2.07
H 1.21 -2.90 2.28
H 2.07 -2.04 -0.01
H -0.67 1.43 -0.12
H 0.41 2.02 1.13

Harmonic vibrations (cm^-1): 21, 36, 51, 61, 83, 95, 121, 130, 200, 246, 254, 276, 308, 381, 398, 450, 460, 524, 537, 576, 615, 625, 677, 713, 852, 874, 912, 960, 984, 1035, 1037, 1112, 1134, 1157, 1186, 1190, 1210, 1230, 1247, 1313, 1324, 1337, 1347, 1404, 1421, 1476, 1480, 1495, 1503, 1516, 1692, 1867, 3010, 3028, 3073, 3105, 3106, 3144, 3154, 3163
Zero-point energy: 406.2 kJ/mol
Entropy at 298.15 K (vibrations below 60 cm^-1 counted as 60): 512.2 J/(mol K)
Rotational constants (GHz): 1.274, 0.276, 0.246

**COC/C=N\OC(=O)COC(F)(F)F, C6H8F3NO4**

22
COC/C=N\OC(=O)COC(F)(F)F
C 1.60 4.36 0.72
O 1.70 3.04 1.20
C 0.84 2.17 0.50
C 1.00 0.82 1.11
N 0.37 -0.24 0.77
O -0.51 0.08 -0.30
C -1.25 -1.00 -0.71
O -2.01 -0.86 -1.61
C -1.02 -2.29 0.06
O -1.91 -3.29 -0.43
C -1.37 -4.14 -1.31
F -0.44 -4.93 -0.74
F -0.76 -3.53 -2.33
F -2.33 -4.91 -1.78
H 0.58 4.74 0.84
H 1.87 4.42 -0.34
H 2.29 4.97 1.30
H 1.08 2.13 -0.56
H -0.20 2.50 0.58
H 1.70 0.69 1.92
H -1.26 -2.14 1.11
H 0.02 -2.60 -0.00

Harmonic vibrations (cm^-1): 19, 45, 50, 65, 83, 92, 107, 142, 173, 232, 249, 270, 284, 413, 450, 457, 480, 522, 541, 554, 621, 642, 683, 763, 849, 850, 876, 971, 1010, 1037, 1050, 1086, 1134, 1178, 1185, 1189, 1207, 1243, 1251, 1254, 1304, 1322, 1340, 1407, 1420, 1475, 1481, 1499, 1502, 1519, 1716, 1865, 2993, 3005, 3025, 3065, 3107, 3153, 3164, 3195
Zero-point energy: 406.0 kJ/mol
Entropy at 298.15 K (vibrations below 60 cm^-1 counted as 60): 512.2 J/(mol K)
Rotational constants (GHz): 2.277, 0.218, 0.210